**Computed acidities of NC=CC=CC=CCl (isolated molecules, 298.15 K, ±0.5 kcal/mol)**

ion formed	atom	deprotonation enthalpy (kcal/mol)
[NH-]C=CC=CC=CCl	N	349.2